Tautomers, calculated (isolated molecules, 298.15 K, ±1.5 kJ/mol):

tautomer A	tautomer B	ΔH (A to B) (kJ/mol)	ΔG (A to B) (kJ/mol)
C=C(O)C=CC=CCl	CC(=O)CC=C=CCl	41	34
C=C(O)CC=C=CCl	CC(=O)CC=C=CCl	-48	-52
CC(=O)C=CC=CCl	CC(=O)CC=C=CCl	82	77
CC(O)=CC=C=CCl	CC(=O)CC=C=CCl	-26	-29
C=C(O)On1cccc1	CC(=O)On1cccc1	-100	-102
C=CC(=O)C(O)OC	C=CC(O)C(=O)OC	-55	-55
C=CC(O)=C(O)OC	C=CC(O)C(=O)OC	-88	-88
FC(F)c1ccn[nH]1	FC(F)c1cc[nH]n1	-8	-8
O=C(CC=CO)[N+](=O)[O-]	O=CCCC(=O)[N+](=O)[O-]	-39	-40
O=[N+]([O-])C(O)=CC=CO	O=CCCC(=O)[N+](=O)[O-]	-44	-46
O=CCC=C(O)[N+](=O)[O-]	O=CCCC(=O)[N+](=O)[O-]	-33	-33
N=c1[nH]c(C2CC2)cs1	Nc1nc(C2CC2)cs1	-45	-44
C=C(O)NCNCF	CC(=O)NCNCF	-108	-111
CC(O)=NCNCF	CC(=O)NCNCF	-59	-62
OCC(O)=C(O)Br	O=C(CO)C(O)Br	-62	-59
OC=C(O)C(O)Br	O=C(CO)C(O)Br	-33	-33
O=C(Br)C(O)CO	O=C(CO)C(O)Br	14	15
O=CC(O)C(O)Br	O=C(CO)C(O)Br	-9	-9
CC#CNC(S)=NC#N	CC#CNC(=S)NC#N	1	0
CC#CN=C(S)NC#N	CC#CNC(=S)NC#N	-15	-15
N=C1CC=CS1	Nc1cccs1	-36	-35
C#CCC(O)=C[N+](=O)[O-]	C#CCC(=O)C[N+](=O)[O-]	5	1
C#CCC(O)=C=[N+]([O-])O	C#CCC(=O)C[N+](=O)[O-]	-193	-191
C#CC=C(O)C[N+](=O)[O-]	C#CCC(=O)C[N+](=O)[O-]	-9	-10
C#CCC(=O)C=[N+]([O-])O	C#CCC(=O)C[N+](=O)[O-]	-11	-16
OC=C1CSC(O)C1	O=CC1CSC(O)C1	-38	-32